# Conformers of C=CCOC(=O)Cc1ccncc1 (calculated, isolated molecules, atoms numbered as in the SMILES, hydrogens last, machine-learned potential, ±0.1 kcal/mol)

conformer,shape,energy above the lowest (kcal/mol)
1,C1-C2-C3-O4 -123°; C2-C3-O4-C5 -175°; C3-O4-C5-O6 -2°; O4-C5-C7-C8 -79°; C5-C7-C8-C9 -76°,0.00
2,C1-C2-C3-O4 -123°; C2-C3-O4-C5 -177°; C3-O4-C5-O6 -1°; O4-C5-C7-C8 -89°; C5-C7-C8-C9 119°,0.02
3,C1-C2-C3-O4 125°; C2-C3-O4-C5 178°; C3-O4-C5-O6 -2°; O4-C5-C7-C8 -86°; C5-C7-C8-C9 -84°,0.03
4,C1-C2-C3-O4 123°; C2-C3-O4-C5 174°; C3-O4-C5-O6 -2°; O4-C5-C7-C8 -89°; C5-C7-C8-C9 95°,0.05
5,C1-C2-C3-O4 3°; C2-C3-O4-C5 -178°; C3-O4-C5-O6 -1°; O4-C5-C7-C8 -77°; C5-C7-C8-C9 97°,0.12